Conformers (calculated, gas phase, atoms numbered as in the SMILES, hydrogens last, ±0.4 kJ/mol)

**C[C@@]1(Cl)CC[C@H](C=O)[C@@](CO)(S(C)(=O)=O)N[C@@H](B(O)O)N1**

conformer,shape,energy above the lowest (kJ/mol)
1,C5-C6-C7-O8 88°; C6-C9-C10-O11 -174°; C9-C10-O11-H33 -179°; C6-C9-S12-C13 177°; N16-C17-B18-O19 133°; hydrogen bond O20-H···O11 1.89 Å; hydrogen bond N21-H···O19 2.16 Å,0.00
2,C5-C6-C7-O8 115°; C6-C9-C10-O11 43°; C9-C10-O11-H33 66°; C6-C9-S12-C13 50°; N16-C17-B18-O19 131°; hydrogen bond O11-H···O14 2.12 Å; hydrogen bond N21-H···O19 2.20 Å,6.02
3,C5-C6-C7-O8 -44°; C6-C9-C10-O11 -166°; C9-C10-O11-H33 178°; C6-C9-S12-C13 180°; N16-C17-B18-O19 1°; hydrogen bond O19-H···N16 2.24 Å,8.84
4,C5-C6-C7-O8 -41°; C6-C9-C10-O11 -175°; C9-C10-O11-H33 -169°; C6-C9-S12-C13 177°; N16-C17-B18-O19 103°; hydrogen bond O20-H···O11 1.90 Å,11.13
5,C5-C6-C7-O8 97°; C6-C9-C10-O11 41°; C9-C10-O11-H33 -92°; C6-C9-S12-C13 -177°; N16-C17-B18-O19 102°; hydrogen bond N16-H···O15 2.23 Å; hydrogen bond N21-H···O19 2.23 Å,44.25

**C=Cc1cccc(OCS)c1**

conformer,shape,energy above the lowest (kJ/mol)
1,C1-C2-C3-C4 -164°; C6-C7-O8-C9 -177°; C7-O8-C9-S10 -75°; O8-C9-S10-H20 -72°,0.00
2,C1-C2-C3-C4 -6°; C6-C7-O8-C9 2°; C7-O8-C9-S10 73°; O8-C9-S10-H20 73°,0.88
3,C1-C2-C3-C4 -169°; C6-C7-O8-C9 -2°; C7-O8-C9-S10 -74°; O8-C9-S10-H20 -72°,1.17
4,C1-C2-C3-C4 8°; C6-C7-O8-C9 12°; C7-O8-C9-S10 76°; O8-C9-S10-H20 -76°,1.74
5,C1-C2-C3-C4 -169°; C6-C7-O8-C9 13°; C7-O8-C9-S10 75°; O8-C9-S10-H20 -74°,2.08

**CO/C=C\c1cc([C@@H](C)C(C)=O)ccn1**

conformer,shape,energy above the lowest (kJ/mol)
1,C1-O2-C3-C4 177°; C3-C4-C5-C6 2°; C6-C7-C8-C9 114°; C7-C8-C10-C11 74°,0.00
2,C1-O2-C3-C4 -177°; C3-C4-C5-C6 0°; C6-C7-C8-C9 110°; C7-C8-C10-C11 73°,0.06
3,C1-O2-C3-C4 178°; C3-C4-C5-C6 2°; C6-C7-C8-C9 168°; C7-C8-C10-C11 -45°,5.77

**FC(F)(F)O[C@@H]1CCS[C@@H](CNc2nccc3ccccc23)C1**

conformer,shape,energy above the lowest (kJ/mol)
1,F1-C2-O5-C6 -177°; C2-O5-C6-C7 -129°; S9-C10-C11-N12 64°; C10-C11-N12-C13 93°; C11-N12-C13-N14 14°; O5 on C6 axial; C11 on C10 equatorial,0.00
2,F1-C2-O5-C6 177°; C2-O5-C6-C7 -108°; S9-C10-C11-N12 -63°; C10-C11-N12-C13 177°; C11-N12-C13-N14 10°; O5 on C6 axial; C11 on C10 equatorial,0.89
3,F1-C2-O5-C6 62°; C2-O5-C6-C7 -129°; S9-C10-C11-N12 -56°; C10-C11-N12-C13 180°; C11-N12-C13-N14 12°; O5 on C6 equatorial; C11 on C10 axial,2.29
4,F1-C2-O5-C6 78°; C2-O5-C6-C7 -70°; S9-C10-C11-N12 -62°; C10-C11-N12-C13 -71°; C11-N12-C13-N14 -14°; O5 on C6 axial; C11 on C10 equatorial,2.49
5,F1-C2-O5-C6 -68°; C2-O5-C6-C7 -156°; S9-C10-C11-N12 -178°; C10-C11-N12-C13 68°; C11-N12-C13-N14 12°; O5 on C6 axial; C11 on C10 equatorial,5.09

**FC(F)(F)O[C@@H]1CCS[C@H](CNc2nccc3ccccc23)C1**

conformer,shape,energy above the lowest (kJ/mol)
1,F1-C2-O5-C6 -178°; C2-O5-C6-C7 -129°; S9-C10-C11-N12 179°; C10-C11-N12-C13 -71°; C11-N12-C13-N14 -9°; O5 on C6 equatorial; C11 on C10 equatorial,0.00
2,F1-C2-O5-C6 -61°; C2-O5-C6-C7 -116°; S9-C10-C11-N12 58°; C10-C11-N12-C13 178°; C11-N12-C13-N14 -13°; O5 on C6 axial; C11 on C10 axial,2.97
3,F1-C2-O5-C6 59°; C2-O5-C6-C7 -116°; S9-C10-C11-N12 -54°; C10-C11-N12-C13 104°; C11-N12-C13-N14 12°; O5 on C6 axial; C11 on C10 axial; hydrogen bond N12-H···O5 2.05 Å,10.33
4,F1-C2-O5-C6 -177°; C2-O5-C6-C7 -136°; S9-C10-C11-N12 60°; C10-C11-N12-C13 74°; C11-N12-C13-N14 11°,13.36
5,F1-C2-O5-C6 -58°; C2-O5-C6-C7 -129°; S9-C10-C11-N12 162°; C10-C11-N12-C13 68°; C11-N12-C13-N14 -118°; O5 on C6 equatorial; C11 on C10 equatorial,16.36

**C[C@@](CSc1ccccc1)(OCCCO)Oc1nnsn1**

conformer,shape,energy above the lowest (kJ/mol)
1,C1-C2-C3-S4 175°; C2-C3-S4-C5 78°; C3-S4-C5-C6 65°; C1-C2-O11-C12 63°; C2-O11-C12-C13 110°; hydrogen bond O15-H···O11 2.23 Å,0.00
2,C1-C2-C3-S4 68°; C2-C3-S4-C5 80°; C3-S4-C5-C6 20°; C1-C2-O11-C12 47°; C2-O11-C12-C13 173°,6.52
3,C1-C2-C3-S4 83°; C2-C3-S4-C5 -69°; C3-S4-C5-C6 -65°; C1-C2-O11-C12 179°; C2-O11-C12-C13 177°,9.35
4,C1-C2-C3-S4 -160°; C2-C3-S4-C5 -72°; C3-S4-C5-C6 111°; C1-C2-O11-C12 55°; C2-O11-C12-C13 161°,11.60
5,C1-C2-C3-S4 60°; C2-C3-S4-C5 84°; C3-S4-C5-C6 75°; C1-C2-O11-C12 172°; C2-O11-C12-C13 -167°,17.04